## Bonds broken and formed (computed, gas phase, 298.15 K, bond dissociation enthalpies in kJ/mol, ±1.9 kJ/mol)

N#CCC=CCO + chloromethane (CCl) → ethanol (CCO) + N#CCC=CCl; broken C-C in N#CCC=CCO 414.3, C-Cl in chloromethane (CCl) 349.7; formed C-C in ethanol (CCO) 363.9, C-Cl in N#CCC=CCl 398.1; ΔH 764.0 - 762.0 = 2.0 kJ/mol

OCC=CCO + hydrogen ([H][H]) → allyl alcohol (C=CCO) + methanol (CO); broken C-C in OCC=CCO 408.6, H-H in hydrogen ([H][H]) 435.4; formed C-H in allyl alcohol (C=CCO) 465.1, C-H in methanol (CO) 401.6; ΔH 844.0 - 866.7 = -22.7 kJ/mol